# Geometry of C#CCC(=O)c1cccc(Cl)c1, C10H7ClO, calculated (gas phase, Å, at the energy minimum)

19
C#CCC(=O)c1cccc(Cl)c1 C10H7ClO
C -1.481 -1.449 -2.741
C -1.759 -1.393 -1.571
C -2.056 -1.330 -0.143
C -0.788 -1.345 0.709
O -0.572 -2.275 1.454
C 0.158 -0.194 0.615
C 1.346 -0.257 1.345
C 2.247 0.796 1.298
C 1.972 1.923 0.531
C 0.787 1.977 -0.190
Cl 0.437 3.373 -1.150
C -0.124 0.931 -0.160
H -1.240 -1.501 -3.774
H -2.646 -2.191 0.162
H -2.629 -0.427 0.077
H 1.540 -1.138 1.939
H 3.168 0.746 1.861
H 2.664 2.751 0.487
H -1.026 1.002 -0.748

Rotational constants (GHz): 1.143, 0.589, 0.421